Conformers, calculated (isolated molecules, atoms numbered as in the SMILES, hydrogens last, ±0.4 kJ/mol)

**C=C[C@@H]([SiH3])S/C=C/C#CC**

conformer	shape	ΔE (kJ/mol)
1	C1-C2-C3-Si4 117°; C2-C3-S5-C6 61°; C3-S5-C6-C7 152°	0.0
2	C1-C2-C3-Si4 -107°; C2-C3-S5-C6 70°; C3-S5-C6-C7 152°	2.8
3	C1-C2-C3-Si4 -12°; C2-C3-S5-C6 -63°; C3-S5-C6-C7 -151°	4.0
4	C1-C2-C3-Si4 105°; C2-C3-S5-C6 -59°; C3-S5-C6-C7 147°	7.6

**C=C[C@@H]([SiH3])S/C=C\C#CC**

conformer	shape	ΔE (kJ/mol)
1	C1-C2-C3-Si4 114°; C2-C3-S5-C6 61°; C3-S5-C6-C7 177°	0.0
2	C1-C2-C3-Si4 114°; C2-C3-S5-C6 60°; C3-S5-C6-C7 176°	0.0
3	C1-C2-C3-Si4 -110°; C2-C3-S5-C6 67°; C3-S5-C6-C7 176°	2.4
4	C1-C2-C3-Si4 -8°; C2-C3-S5-C6 -61°; C3-S5-C6-C7 -173°	4.5
5	C1-C2-C3-Si4 105°; C2-C3-S5-C6 -66°; C3-S5-C6-C7 -179°	8.2

**C=C[C@@H]([SiH3])S/C=C\C(=O)O**

conformer	shape	ΔE (kJ/mol)
1	C1-C2-C3-Si4 -109°; C2-C3-S5-C6 68°; C3-S5-C6-C7 179°; C6-C7-C8-O9 0°; C7-C8-O10-H20 -180°	0.0
2	C1-C2-C3-Si4 -9°; C2-C3-S5-C6 -59°; C3-S5-C6-C7 -178°; C6-C7-C8-O9 -1°; C7-C8-O10-H20 180°	0.9
3	C1-C2-C3-Si4 112°; C2-C3-S5-C6 170°; C3-S5-C6-C7 -180°; C6-C7-C8-O9 0°; C7-C8-O10-H20 180°	4.6
4	C1-C2-C3-Si4 106°; C2-C3-S5-C6 -65°; C3-S5-C6-C7 178°; C6-C7-C8-O9 1°; C7-C8-O10-H20 180°	5.2
5	C1-C2-C3-Si4 -106°; C2-C3-S5-C6 166°; C3-S5-C6-C7 180°; C6-C7-C8-O9 1°; C7-C8-O10-H20 -180°	5.3

**C=C[C@@H]([SiH3])S/C=C/[C@@H]1CO1**

conformer	shape	ΔE (kJ/mol)
1	C1-C2-C3-Si4 117°; C2-C3-S5-C6 63°; C3-S5-C6-C7 157°; C6-C7-C8-C9 72°	0.0
2	C1-C2-C3-Si4 116°; C2-C3-S5-C6 58°; C3-S5-C6-C7 -164°; C6-C7-C8-C9 68°	0.3
3	C1-C2-C3-Si4 -11°; C2-C3-S5-C6 -58°; C3-S5-C6-C7 162°; C6-C7-C8-C9 69°	5.4

**C=C[C@@H]([SiH3])S/C=C/Cc1ccccc1**

conformer	shape	ΔE (kJ/mol)
1	C1-C2-C3-Si4 121°; C2-C3-S5-C6 62°; C3-S5-C6-C7 149°; C6-C7-C8-C9 5°; C7-C8-C9-C10 87°	0.0
2	C1-C2-C3-Si4 118°; C2-C3-S5-C6 63°; C3-S5-C6-C7 -132°; C6-C7-C8-C9 -117°; C7-C8-C9-C10 45°	1.5
3	C1-C2-C3-Si4 116°; C2-C3-S5-C6 61°; C3-S5-C6-C7 142°; C6-C7-C8-C9 122°; C7-C8-C9-C10 126°	2.5
4	C1-C2-C3-Si4 112°; C2-C3-S5-C6 56°; C3-S5-C6-C7 -148°; C6-C7-C8-C9 116°; C7-C8-C9-C10 -51°	3.9

**C=C[C@@H]([SiH3])S/C=C\Cc1ccccc1**

conformer	shape	ΔE (kJ/mol)
1	C1-C2-C3-Si4 117°; C2-C3-S5-C6 63°; C3-S5-C6-C7 155°; C6-C7-C8-C9 104°; C7-C8-C9-C10 112°	0.0
2	C1-C2-C3-Si4 117°; C2-C3-S5-C6 64°; C3-S5-C6-C7 155°; C6-C7-C8-C9 -121°; C7-C8-C9-C10 -112°	0.5
3	C1-C2-C3-Si4 116°; C2-C3-S5-C6 62°; C3-S5-C6-C7 155°; C6-C7-C8-C9 -131°; C7-C8-C9-C10 -122°	0.6
4	C1-C2-C3-Si4 115°; C2-C3-S5-C6 63°; C3-S5-C6-C7 155°; C6-C7-C8-C9 -118°; C7-C8-C9-C10 68°	0.6
5	C1-C2-C3-Si4 114°; C2-C3-S5-C6 61°; C3-S5-C6-C7 -178°; C6-C7-C8-C9 -106°; C7-C8-C9-C10 75°	1.3